Conformers (calculated, gas phase, atoms numbered as in the SMILES, hydrogens last, machine-learned potential, ±0.004 eV)

**FC(F)(F)[C@H]1C[C@@H](S)CO1**

{"conformer": "1", "shape": "F1-C2-C5-C6 60°; C6-C7-S8-H15 57°", "energy_above_the_lowest_ev": 0.000}
{"conformer": "2", "shape": "F1-C2-C5-C6 60°; C6-C7-S8-H15 -175°", "energy_above_the_lowest_ev": 0.013}
{"conformer": "3", "shape": "F1-C2-C5-C6 60°; C6-C7-S8-H15 -73°", "energy_above_the_lowest_ev": 0.037}
{"conformer": "4", "shape": "F1-C2-C5-C6 -177°; C6-C7-S8-H15 60°", "energy_above_the_lowest_ev": 0.045}
{"conformer": "5", "shape": "F1-C2-C5-C6 65°; C6-C7-S8-H15 -174°", "energy_above_the_lowest_ev": 0.111}

**C#C/C=N/CCC(C)=O**

{"conformer": "1", "shape": "C3-N4-C5-C6 -114°; N4-C5-C6-C7 72°; C5-C6-C7-C8 -161°", "energy_above_the_lowest_ev": 0.000}
{"conformer": "2", "shape": "C3-N4-C5-C6 -124°; N4-C5-C6-C7 -174°; C5-C6-C7-C8 178°", "energy_above_the_lowest_ev": 0.041}
{"conformer": "3", "shape": "C3-N4-C5-C6 -119°; N4-C5-C6-C7 -55°; C5-C6-C7-C8 -42°", "energy_above_the_lowest_ev": 0.081}
{"conformer": "4", "shape": "C3-N4-C5-C6 179°; N4-C5-C6-C7 180°; C5-C6-C7-C8 -180°", "energy_above_the_lowest_ev": 0.116}

**CC#C[C@H](O)C(=O)CCC(C)=O**

{"conformer": "1", "shape": "C3-C4-O5-H17 -123°; C3-C4-C6-O7 126°; C4-C6-C8-C9 -146°; C6-C8-C9-C10 63°; C8-C9-C10-C11 -177°; hydrogen bond O5-H···O7 1.99 Å", "energy_above_the_lowest_ev": 0.000}
{"conformer": "2", "shape": "C3-C4-O5-H17 -124°; C3-C4-C6-O7 126°; C4-C6-C8-C9 -146°; C6-C8-C9-C10 62°; C8-C9-C10-C11 -176°; hydrogen bond O5-H···O7 1.99 Å", "energy_above_the_lowest_ev": 0.000}
{"conformer": "3", "shape": "C3-C4-O5-H17 -160°; C3-C4-C6-O7 -104°; C4-C6-C8-C9 137°; C6-C8-C9-C10 -60°; C8-C9-C10-C11 177°; hydrogen bond O5-H···O12 2.00 Å", "energy_above_the_lowest_ev": 0.060}
{"conformer": "4", "shape": "C3-C4-O5-H17 -111°; C3-C4-C6-O7 116°; C4-C6-C8-C9 176°; C6-C8-C9-C10 177°; C8-C9-C10-C11 -180°; hydrogen bond O5-H···O7 1.99 Å", "energy_above_the_lowest_ev": 0.075}

**FC(F)CSCc1ccncc1**

{"conformer": "1", "shape": "F1-C2-C4-S5 -174°; C2-C4-S5-C6 -79°; C4-S5-C6-C7 -58°; S5-C6-C7-C8 -68°", "energy_above_the_lowest_ev": 0.000}
{"conformer": "2", "shape": "F1-C2-C4-S5 177°; C2-C4-S5-C6 -94°; C4-S5-C6-C7 61°; S5-C6-C7-C8 -109°", "energy_above_the_lowest_ev": 0.071}
{"conformer": "3", "shape": "F1-C2-C4-S5 -68°; C2-C4-S5-C6 80°; C4-S5-C6-C7 175°; S5-C6-C7-C8 89°", "energy_above_the_lowest_ev": 0.078}
{"conformer": "4", "shape": "F1-C2-C4-S5 -174°; C2-C4-S5-C6 78°; C4-S5-C6-C7 57°; S5-C6-C7-C8 -116°", "energy_above_the_lowest_ev": 0.087}
{"conformer": "5", "shape": "F1-C2-C4-S5 179°; C2-C4-S5-C6 -162°; C4-S5-C6-C7 -59°; S5-C6-C7-C8 117°", "energy_above_the_lowest_ev": 0.125}